## Effects of one substituent (calculated, isolated molecules, 298.15 K, ±0.6 kcal/mol)

### Addition of hydrogen cyanide to the carbonyl group with C#N

substituent: molecule, product, reaction enthalpy (kcal/mol)
- propynyl: CC#CCC(=O)CCOC, CC#CCC(O)(C#N)CCOC, -15.2
- 4-(trifluoromethyl)phenyl: COCCC(=O)Cc1ccc(C(F)(F)F)cc1, COCCC(O)(C#N)Cc1ccc(C(F)(F)F)cc1, -14.7
- H: COCCC(C)=O, COCCC(C)(O)C#N, -14.1
- methyl: CCC(=O)CCOC, CCC(O)(C#N)CCOC, -14.0
- oxiranyl: COCCC(=O)CC1CO1, COCCC(O)(C#N)CC1CO1, -13.9
- hydroxy: COCCC(=O)CO, COCCC(O)(C#N)CO, -13.4
- 4-methylphenyl: COCCC(=O)Cc1ccc(C)cc1, COCCC(O)(C#N)Cc1ccc(C)cc1, -13.0
- hydroxymethyl: COCCC(=O)CCO, COCCC(O)(C#N)CCO, -12.1

### Bond dissociation enthalpy

substituent: molecule, product, bond dissociation enthalpy (kcal/mol)
- carbamoyl: COCC(=O)c1cccc(C(N)=O)c1, COCC(=O)c1[c]c(C(N)=O)ccc1 + [H], 109.8
- tert-butyl: COCC(=O)c1cccc(C(C)(C)C)c1, COCC(=O)c1[c]c(C(C)(C)C)ccc1 + [H], 110.5
- dimethylamino: COCC(=O)c1cccc(N(C)C)c1, COCC(=O)c1[c]c(N(C)C)ccc1 + [H], 110.5
- cyclopropyl: COCC(=O)c1cccc(C2CC2)c1, COCC(=O)c1[c]c(C2CC2)ccc1 + [H], 111.0
- isopropyl: COCC(=O)c1cccc(C(C)C)c1, COCC(=O)c1[c]c(C(C)C)ccc1 + [H], 111.1
- vinyl: C=Cc1cccc(C(=O)COC)c1, C=Cc1[c]c(C(=O)COC)ccc1 + [H], 111.3
- acetyl: COCC(=O)c1cccc(C(C)=O)c1, COCC(=O)c1[c]c(C(C)=O)ccc1 + [H], 111.4
- benzyl: COCC(=O)c1cccc(Cc2ccccc2)c1, COCC(=O)c1[c]c(Cc2ccccc2)ccc1 + [H], 111.5
- methyl: COCC(=O)c1cccc(C)c1, COCC(=O)c1[c]c(C)ccc1 + [H], 111.6
- ethyl: CCc1cccc(C(=O)COC)c1, CCc1[c]c(C(=O)COC)ccc1 + [H], 111.6
- methylthio: COCC(=O)c1cccc(SC)c1, COCC(=O)c1[c]c(SC)ccc1 + [H], 111.6
- H: COCC(=O)c1ccccc1, COCC(=O)c1[c]cccc1 + [H], 111.7
- phenyl: COCC(=O)c1cccc(-c2ccccc2)c1, COCC(=O)c1[c]c(-c2ccccc2)ccc1 + [H], 111.7
- aminomethyl: COCC(=O)c1cccc(CN)c1, COCC(=O)c1[c]c(CN)ccc1 + [H], 111.8
- acetoxy: COCC(=O)c1cccc(OC(C)=O)c1, COCC(=O)c1[c]c(OC(C)=O)ccc1 + [H], 112.2
- methoxy: COCC(=O)c1cccc(OC)c1, COCC(=O)c1[c]c(OC)ccc1 + [H], 112.3
- mercapto: COCC(=O)c1cccc(S)c1, COCC(=O)c1[c]c(S)ccc1 + [H], 112.4
- amino: COCC(=O)c1cccc(N)c1, COCC(=O)c1[c]c(N)ccc1 + [H], 112.5
- hydroxymethyl: COCC(=O)c1cccc(CO)c1, COCC(=O)c1[c]c(CO)ccc1 + [H], 112.5
- methoxycarbonyl: COCC(=O)c1cccc(C(=O)OC)c1, COCC(=O)c1[c]c(C(=O)OC)ccc1 + [H], 112.6
- acetamido: COCC(=O)c1cccc(NC(C)=O)c1, COCC(=O)c1[c]c(NC(C)=O)ccc1 + [H], 112.7
- formyl: COCC(=O)c1cccc(C=O)c1, COCC(=O)c1[c]c(C=O)ccc1 + [H], 112.8
- carboxy: COCC(=O)c1cccc(C(=O)O)c1, COCC(=O)c1[c]c(C(=O)O)ccc1 + [H], 112.8
- ethynyl: C#Cc1cccc(C(=O)COC)c1, C#Cc1[c]c(C(=O)COC)ccc1 + [H], 113.0
- bromo: COCC(=O)c1cccc(Br)c1, COCC(=O)c1[c]c(Br)ccc1 + [H], 113.1
- hydroxy: COCC(=O)c1cccc(O)c1, COCC(=O)c1[c]c(O)ccc1 + [H], 113.1
- trifluoromethyl: COCC(=O)c1cccc(C(F)(F)F)c1, COCC(=O)c1[c]c(C(F)(F)F)ccc1 + [H], 113.3
- methylsulfonyl: COCC(=O)c1cccc(S(C)(=O)=O)c1, COCC(=O)c1[c]c(S(C)(=O)=O)ccc1 + [H], 113.5
- chloro: COCC(=O)c1cccc(Cl)c1, COCC(=O)c1[c]c(Cl)ccc1 + [H], 113.6
- cyano: COCC(=O)c1cccc(C#N)c1, COCC(=O)c1[c]c(C#N)ccc1 + [H], 113.8
- fluoro: COCC(=O)c1cccc(F)c1, COCC(=O)c1[c]c(F)ccc1 + [H], 114.5
- nitro: COCC(=O)c1cccc([N+](=O)[O-])c1, COCC(=O)c1[c]c([N+](=O)[O-])ccc1 + [H], 114.6

substituent: molecule, product, bond dissociation enthalpy (kcal/mol)
- tert-butyl: CC(C)(C)C(CO)CC(F)(F)F, [CH2]C(CC(F)(F)F)C(C)(C)C + [OH], 92.9
- mercapto: OCC(S)CC(F)(F)F, [OH] + [CH2]C(S)CC(F)(F)F, 94.0
- methylthio: CSC(CO)CC(F)(F)F, [CH2]C(CC(F)(F)F)SC + [OH], 94.1
- H: OCCCC(F)(F)F, [OH] + [CH2]CCC(F)(F)F, 94.7
- propargyl: C#CCC(CO)CC(F)(F)F, C#CCC([CH2])CC(F)(F)F + [OH], 95.0
- methyl: CC(CO)CC(F)(F)F, [CH2]C(C)CC(F)(F)F + [OH], 95.1
- fluoro: OCC(F)CC(F)(F)F, [OH] + [CH2]C(F)CC(F)(F)F, 96.0
- trifluoromethoxy: OCC(CC(F)(F)F)OC(F)(F)F, [OH] + [CH2]C(CC(F)(F)F)OC(F)(F)F, 96.1
- 2-oxopropyl: CC(=O)CC(CO)CC(F)(F)F, [CH2]C(CC(C)=O)CC(F)(F)F + [OH], 96.8
- amino: NC(CO)CC(F)(F)F, [CH2]C(N)CC(F)(F)F + [OH], 96.9